Geometry, computed (gas phase, Å, at the energy minimum):

C=CCNS(=O)(=O)CC(=O)O, C5H9NO4S:

20
C5H9NO4S
C -0.5036 -0.7919 1.6892
H 1.8475 0.2478 -1.7927
H -1.6808 0.9197 -0.2011
H 1.8879 3.4891 -0.8391
H -2.5546 -0.9192 1.1052
H 0.3744 -2.7008 1.5643
O 2.0192 2.5794 -1.1385
C 1.0296 1.8528 -0.6070
C -1.5665 -1.0098 0.6541
S -0.4438 -0.1891 -1.6372
H 1.3731 -0.1997 -0.1308
H -1.4863 -2.0053 0.2244
O -0.2616 -1.5803 -1.8878
H 1.1195 -1.5467 2.8026
O -0.8131 0.7278 -2.6628
N -1.5435 -0.0504 -0.4558
O 0.1825 2.3162 0.1143
C 0.3792 -1.7269 2.0365
H -0.4794 0.1835 2.1634
C 1.1201 0.4039 -1.0010

Rotational constants (GHz): 1.236, 0.847, 0.638

NC(=S)Cc1ccncc1, C7H8N2S:

18
C7H8N2S
H 2.9143 0.7758 -1.6473
N 1.1487 0.3635 -2.6122
H -1.3383 2.0929 2.1473
C -0.6120 -0.5641 -1.2623
H -0.9623 -1.8558 1.1137
S -2.4633 -0.3210 2.8793
H -0.1057 1.5859 1.0347
H -1.6266 -0.9358 -1.2117
C -0.3530 -0.9619 1.2118
C -1.2036 0.0888 1.9073
C 1.9102 0.3928 -1.5180
H 0.4706 -1.1993 1.8881
C 1.4813 -0.0373 -0.2657
C 0.1872 -0.5283 -0.1219
H -0.6968 -0.1384 -3.3647
H 2.1552 0.0014 0.5802
N -0.8145 1.3560 1.7096
C -0.0914 -0.1152 -2.4681

Rotational constants (GHz): 3.232, 0.581, 0.551

CC(=O)O[C@H](O)/C=C\C(=O)Oc1ccccc1, C12H12O5:

29
C12H12O5
H -1.3357 0.5801 -4.5923
C -1.2775 -0.1185 3.9698
C -1.5631 1.1906 -3.7210
C 2.4658 0.0255 -1.6291
H -2.5091 -3.2415 3.5111
O 0.9339 -1.3493 1.3034
H -0.7181 -3.2504 1.7809
H -2.2188 2.0085 -3.9957
H 1.3864 1.8693 -1.3058
C -0.2761 -0.1217 3.0063
C -2.0841 -1.2372 4.1540
H -2.0426 0.5520 -2.9823
O 0.5572 0.7582 -2.8044
C -1.8886 -2.3683 3.3703
O 0.1779 0.4567 0.1656
C 0.9775 -0.4303 0.3016
H 2.1448 2.7561 -3.1689
O -0.0373 2.9121 -3.0107
H 3.3330 -0.2418 -2.2187
H -1.4263 0.7626 4.5773
H -2.8597 -1.2272 4.9060
H 0.3532 0.7413 2.8527
C 2.1424 -0.7107 -0.5633
C -0.2943 1.7396 -3.1498
C -0.1013 -1.2585 2.2321
O 2.5782 1.9163 -2.9808
C -0.8925 -2.3824 2.3999
C 1.7333 1.2355 -2.1178
H 2.7417 -1.5664 -0.2902

Rotational constants (GHz): 0.944, 0.214, 0.195

C#Cc1c(F)oc(F)c1C(F)F, C7H2F4O:

14
C7H2F4O
C -0.2817 1.8294 -0.2503
F -0.9832 2.9164 -0.0769
F 2.5191 0.6986 -1.6833
C 0.9735 -1.5500 -0.2334
C -1.6016 0.0482 0.9562
C 1.4012 0.7626 -1.0209
F -1.1537 -0.5002 2.1143
H 1.4282 -3.7580 0.0004
C 1.2150 -2.7240 -0.1091
C 0.6773 -0.1731 -0.3688
H -2.3193 0.8289 1.2020
F -2.2525 -0.9352 0.2845
C -0.4685 0.5614 0.1540
O 0.8462 1.9951 -0.9689

Rotational constants (GHz): 1.089, 0.905, 0.542

O=C[C@H]1C[C@@H](CNC#CCc2ncno2)NC(O)(O)C1, C12H16N4O4:

36
C12H16N4O4
H 0.4865 -2.5037 0.8860
C -2.0825 2.0381 3.7757
O 2.5062 -0.7776 2.3898
H 3.1702 -1.3998 -2.5618
C 2.1558 -1.7075 -0.2096
H -1.6754 -0.6413 -3.0072
H 1.9054 -4.0969 -1.4205
H -2.3521 -0.0792 -1.4826
C -1.0457 2.0510 -1.3090
H 0.5315 -0.7892 2.7587
N -2.4838 3.0064 2.8889
H -0.9954 -2.0888 -1.1670
H 0.0649 1.0971 -2.6435
C 1.7113 -2.1877 -1.5822
H -0.5902 4.3932 0.8181
C -0.0687 -0.6042 0.0673
H 2.6756 -0.7535 -0.3146
H -0.9522 -0.5078 0.7013
O 2.7915 -2.2785 -2.4759
N 0.7230 -1.2970 -2.1312
O 1.1698 -3.4857 -1.5162
O -0.6431 1.9895 2.2273
C -1.4256 -0.1957 -2.0421
C -1.2746 2.8682 -0.4501
H -2.3399 4.3416 0.6561
H 2.8686 -2.4233 0.1980
H 0.3642 0.3923 -0.0372
N -0.8805 1.1386 -2.2891
C -1.5670 2.9212 1.9763
C 1.3636 -0.9952 2.0629
C -0.4760 -1.1305 -1.3002
C -1.4470 3.7231 0.7227
H -2.6097 1.8065 4.6846
C 0.9626 -1.5314 0.7124
H 0.4604 -1.6873 -3.0313
N -1.0017 1.3950 3.4450

Rotational constants (GHz): 0.542, 0.213, 0.169